Computed geometry (gas phase, Å, at the energy minimum)

23
C8H13NO
H -0.79 -3.45 -3.62
H -2.06 0.37 -1.73
H 0.26 3.81 2.01
H 3.09 0.38 3.38
C -0.05 2.99 1.38
H -0.84 3.15 0.67
H 1.05 0.27 0.08
N -0.41 -2.77 -2.97
H 2.10 -0.44 2.07
C -0.87 -1.27 -1.13
H -1.90 -3.08 -1.58
C -1.46 -2.23 -2.11
H -0.01 -2.03 -3.53
C 1.63 1.59 2.46
O -0.85 0.98 -0.26
H -0.16 -0.21 1.27
C -1.29 -0.00 -1.08
C 0.18 0.62 0.64
H -0.09 -1.65 -0.49
C 2.30 0.45 2.64
H 1.89 2.46 3.06
C 0.56 1.80 1.49
H -2.27 -1.74 -2.66

Structure: C=CC(=C)CO/C=C/CN

24
C7H13O2PS
H 0.74 -0.10 4.41
H 0.92 -1.91 -1.52
H -1.98 1.74 0.02
H -0.34 -1.05 -3.67
H 2.31 -1.11 -0.76
H -0.23 1.39 4.22
C 0.40 -0.31 -3.95
H 2.48 -1.82 -2.36
H -0.67 1.60 -1.90
C -0.03 0.83 -1.47
H -2.60 1.23 2.27
C -0.29 0.44 -0.20
H 0.31 -0.33 0.27
P 1.35 0.30 -2.50
C 0.25 0.56 3.70
O -1.96 -0.78 3.87
C -1.39 1.00 0.55
O -0.30 -1.42 2.14
C -1.76 0.73 1.81
H -0.09 0.53 -4.44
C 1.79 -1.29 -1.70
S -0.98 -0.41 2.89
H 1.10 -0.75 -4.66
H 0.96 0.92 2.96

Structure: CP(C)/C=C/C=C\S(C)(=O)=O

24
C7H13O2PS
C -1.38 -2.06 0.45
H 0.13 3.83 -1.29
H 1.28 3.88 1.74
H 2.05 3.19 0.30
C -0.67 3.66 -0.57
C 0.75 -3.80 0.13
P -0.24 2.35 0.64
H -2.08 -2.39 1.20
C -0.05 -0.20 -0.58
H -1.43 -0.08 1.08
H 1.90 2.23 1.79
O -0.56 -2.89 -1.90
H -0.86 4.59 -0.03
C 1.41 2.97 1.16
S -0.81 -3.37 -0.57
H 0.34 -0.85 -1.35
H -1.58 3.39 -1.10
H 1.04 1.42 -1.31
H 1.42 -2.95 0.05
O -1.71 -4.47 -0.36
C 0.33 1.09 -0.55
C -1.00 -0.77 0.36
H 0.60 -4.10 1.17
H 1.12 -4.64 -0.46

Structure: CP(C)/C=C\C=C/S(C)(=O)=O

24
C7H13O2PS
P -1.39 -1.72 -0.59
O 3.38 0.22 -0.33
H 3.18 0.89 2.36
C 0.56 0.82 -0.06
H 1.10 2.84 0.37
C -2.58 -2.45 0.60
H -1.86 -1.45 -2.96
C 1.41 1.82 0.18
H -2.84 0.31 -0.28
H -3.37 -1.54 -2.04
H 0.95 -0.17 -0.26
H -2.24 -2.28 1.62
H -2.43 -3.01 -2.36
C 3.65 1.69 1.79
S 3.14 1.56 0.10
H -1.23 2.02 0.10
C -2.36 -1.95 -2.13
O 3.71 2.67 -0.61
H -2.64 -3.52 0.43
H 4.73 1.58 1.78
C -0.88 1.01 -0.08
C -1.78 0.03 -0.29
H -3.58 -2.02 0.49
H 3.38 2.67 2.17

Structure: CP(C)/C=C\C=C\S(C)(=O)=O